Tautomeric equilibria (computed, isolated molecules, 298.15 K, machine-learned potential, ±0.5 kcal/mol):

tautomer A: tautomer B; ΔH (A to B) (kcal/mol); ΔG (A to B) (kcal/mol)
CC(=O)CCS(N)(=O)=O: C=C(O)CCS(N)(=O)=O; 12.1; 13.1
CC(=O)CCS(N)(=O)=O: CC(O)=CCS(N)(=O)=O; 7.4; 7.6
CNC(=O)C(CCl)S(C)(=O)=O: CNC(O)=C(CCl)S(C)(=O)=O; 13.9; 15.4
CNC(=O)C(CCl)S(C)(=O)=O: CN=C(O)C(CCl)S(C)(=O)=O; 14.4; 14.7
CN(C)c1nc(C(N)=O)c[nH]1: CN(C)C1=NC(=C(N)O)C=N1; 16.7; 17.1
CN(C)c1nc(C(N)=O)c[nH]1: CN(C)c1ncc(C(N)=O)[nH]1; 0.0; 0.1
CN(C)c1nc(C(N)=O)c[nH]1: CN(C)c1ncc(C(=N)O)[nH]1; 13.4; 13.8
CN(C)c1nc(C(N)=O)c[nH]1: CN(C)c1nc(C(=N)O)c[nH]1; 12.4; 13.0
CC(=O)NC1CCC(=O)C(NC(C)=O)C1: CC(=O)NC1=C(O)CCC(NC(C)=O)C1; 6.2; 6.9
CC(=O)NC1CCC(=O)C(NC(C)=O)C1: CC(=O)NC1CC=C(O)C(NC(C)=O)C1; 7.0; 9.0
CC(=O)NC1CCC(=O)C(NC(C)=O)C1: CC(O)=NC1CC=C(O)C(N=C(C)O)C1; 36.1; 37.4
CC(=O)NC1CCC(=O)C(NC(C)=O)C1: C=C(O)NC1=C(O)CCC(NC(C)=O)C1; 33.6; 34.4
O=C(C=CCc1ccccc1)CC1CC1: OC(C=CCc1ccccc1)=CC1CC1; 6.8; 6.9
O=C(C=CCc1ccccc1)CC1CC1: OC(=CC=Cc1ccccc1)CC1CC1; 4.4; 4.3
O=C(C=CCc1ccccc1)CC1CC1: OC(=CC1CC1)CC=Cc1ccccc1; 7.9; 8.0
O=C(C=CCc1ccccc1)CC1CC1: O=C(CC=Cc1ccccc1)CC1CC1; -0.6; -1.0
NCC1CC(=O)N([N+](=O)[O-])C1: NCC1C=C(O)N([N+](=O)[O-])C1; 13.6; 14.5